One bond to hydrogen stretched or pressed, calculated positions (Å) and forces (kJ/mol/Å, ±0.9). Atoms in the order of the SMILES, hydrogens last

molecule	bond	relaxed length (Å)	length (Å)	force on H, away from its neighbour (kJ/mol/Å)	energy above the relaxed shape (kJ/mol)
Cc1ccc(C(F)(F)F)s1	C4–H15	1.078	0.992	385.9	15.3
NCC(=O)OCCCl	C7–H16	1.085	0.956	624.0	35.4

## Cc1ccc(C(F)(F)F)s1

Positions:
C1 -0.664 2.583 0.670
C2 -0.398 1.146 0.356
C3 -1.150 0.056 0.691
C4 -0.596 -1.169 0.230
C5 0.571 -0.979 -0.447
C6 1.425 -2.028 -1.064
F7 0.899 -3.241 -0.879
F8 1.569 -1.851 -2.384
F9 2.661 -2.042 -0.547
S10 1.002 0.682 -0.529
H11 -1.603 2.666 1.212
H12 0.126 3.007 1.288
H13 -0.739 3.181 -0.237
H14 -2.070 0.130 1.250
H15 -0.997 -2.064 0.378

Forces:
C1 2.3 0.6 -0.9
C2 -1.0 2.9 0.8
C3 2.8 -1.1 -2.0
C4 151.9 336.8 -54.7
C5 1.7 8.0 0.1
C6 1.7 2.4 -0.9
F7 -1.0 -0.5 1.5
F8 0.1 -0.1 0.1
F9 -1.8 -0.9 -0.4
S10 1.9 -0.5 -1.5
H11 -1.1 0.0 1.0
H12 -0.6 0.2 -0.1
H13 0.0 -0.3 0.1
H14 0.0 0.3 -0.4
H15 -156.9 -347.9 57.5

## NCC(=O)OCCCl

Positions:
N1 -1.975 2.209 0.800
C2 -0.601 1.772 0.719
C3 -0.410 0.297 0.436
O4 -1.296 -0.504 0.284
O5 0.898 -0.012 0.379
C6 1.196 -1.386 0.114
C7 1.037 -1.733 -1.344
Cl8 2.181 -0.819 -2.359
H9 -2.463 1.676 1.507
H10 -2.450 2.009 -0.070
H11 -0.081 1.999 1.650
H12 -0.077 2.325 -0.060
H13 0.534 -2.020 0.702
H14 2.225 -1.520 0.433
H15 1.245 -2.789 -1.493
H16 0.155 -1.534 -1.654

Forces:
N1 -2.3 -0.1 0.5
C2 0.9 0.6 -0.2
C3 2.3 -1.8 0.2
O4 -0.4 -0.7 -2.2
O5 -0.7 1.9 -1.0
C6 10.5 -4.7 7.1
C7 553.0 -132.8 199.3
Cl8 3.4 2.5 -2.8
H9 0.6 0.8 -1.3
H10 0.8 0.1 1.3
H11 -0.5 -0.3 -0.4
H12 0.2 -0.1 0.0
H13 -0.3 -0.1 -0.1
H14 -1.4 0.9 1.3
H15 7.6 -0.4 4.0
H16 -573.6 134.3 -205.8